# Bond dissociation enthalpy by substituent (calculated, isolated molecules, 298.15 K, ±2 kJ/mol)

substituent	molecule	product	bond dissociation enthalpy (kJ/mol)
H	CSC(=O)CC(C)(C)C	C[S] + CC(C)(C)C[C]=O	313
methyl	CCSC(=O)CC(C)(C)C	CC[S] + CC(C)(C)C[C]=O	317
methylsulfinyl	CS(=O)CSC(=O)CC(C)(C)C	CS(=O)C[S] + CC(C)(C)C[C]=O	317
difluoromethyl	CC(C)(C)CC(=O)SCC(F)F	CC(C)(C)C[C]=O + FC(F)C[S]	318
carboxy	CC(C)(C)CC(=O)SCC(=O)O	CC(C)(C)C[C]=O + O=C(O)C[S]	322
4-methoxyphenyl	COc1ccc(CSC(=O)CC(C)(C)C)cc1	COc1ccc(C[S])cc1 + CC(C)(C)C[C]=O	322
4-methylphenyl	Cc1ccc(CSC(=O)CC(C)(C)C)cc1	Cc1ccc(C[S])cc1 + CC(C)(C)C[C]=O	322